Calculated conformers of CO[C@@H]1C[C@]2([N+](=O)[O-])CCN[C@]12NC(C)=O (gas phase, atoms numbered as in the SMILES, hydrogens last, ±0.004 eV):

conformer: shape | energy above the lowest (eV)
- 1: C1-O2-C3-C4 -169°; C4-C5-N6-O7 157°; N11-C12-N13-C14 173°; C12-N13-C14-C15 -171° | 0.000
- 2: C1-O2-C3-C4 -151°; C4-C5-N6-O7 156°; N11-C12-N13-C14 -67°; C12-N13-C14-C15 174°; hydrogen bond N13-H···O7 2.09 Å | 0.000
- 3: C1-O2-C3-C4 178°; C4-C5-N6-O7 49°; N11-C12-N13-C14 66°; C12-N13-C14-C15 172°; hydrogen bond N11-H···O16 2.24 Å | 0.044
- 4: C1-O2-C3-C4 -170°; C4-C5-N6-O7 163°; N11-C12-N13-C14 -77°; C12-N13-C14-C15 172°; hydrogen bond N11-H···O2 2.16 Å; hydrogen bond N13-H···O7 2.16 Å | 0.087
- 5: C1-O2-C3-C4 -176°; C4-C5-N6-O7 -27°; N11-C12-N13-C14 174°; C12-N13-C14-C15 -175° | 0.146